**Ladder of single atoms of B and N, B8N8, computed**

Start (Å):
B (0.03, 1.49, 0.13); N (-0.04, 2.84, -0.03); B (0.01, 4.15, 0.05); N (-0.14, 5.68, 0.00); B (0.05, 7.04, 0.04); N (-0.08, 8.43, 0.11); B (3.00, -0.04, -0.06); N (2.90, 1.40, -0.02); B (3.06, 2.83, -0.00); N (2.89, 4.24, -0.02); B (3.04, 5.77, 0.05); N (3.05, 7.02, -0.07); B (3.06, 8.69, -0.07); N (1.46, 1.62, 0.06); B (1.49, 4.59, -0.06); N (1.48, 7.28, -0.01)

Relaxed: B8N8
Energy released: 16.9 eV, ±2%